Tautomeric equilibria, computed (isolated molecules, 298.15 K, ±1.2 to 3 kJ/mol)

tautomer A: tautomer B | ΔH (A to B) (kJ/mol) | ΔG (A to B) (kJ/mol) | B at equilibrium (%)
- CC(C)CN=C(O)C(CCO)C(F)(F)F: CC(C)CNC(=O)C(CCO)C(F)(F)F | -51.9 | -50.6 | >99
- CC(C)CNC(O)=C(CCO)C(F)(F)F: CC(C)CNC(=O)C(CCO)C(F)(F)F | -73.4 | -75.4 | >99
- N=CCCOO: NC=CCOO | 6.0 | 6.7 | 6
- CS(=O)C(S)=C=[N+]([O-])O: CS(=O)C(=S)C[N+](=O)[O-] | -138.2 | -134.7 | >99
- CS(=O)C(S)=C[N+](=O)[O-]: CS(=O)C(=S)C[N+](=O)[O-] | 15.8 | 13.1 | <1
- CS(=O)C(=S)C=[N+]([O-])O: CS(=O)C(=S)C[N+](=O)[O-] | -28.5 | -29.2 | >99
- C=C(O)OCS(=O)(=O)NC: CNS(=O)(=O)COC(C)=O | -115.3 | -118.0 | >99
- CC(=O)N=C1CC=C(Cl)S1: CC(=O)Nc1ccc(Cl)s1 | -48.5 | -51.0 | >99
- CC(O)=Nc1ccc(Cl)s1: CC(=O)Nc1ccc(Cl)s1 | -41.3 | -44.0 | >99
- C=C(O)N=C1CC=C(Cl)S1: CC(=O)Nc1ccc(Cl)s1 | -125.6 | -128.5 | >99
- C=C(O)Nc1ccc(Cl)s1: CC(=O)Nc1ccc(Cl)s1 | -103.2 | -104.4 | >99
- C=CC=C(O)OCF: C=CCC(=O)OCF | -83.9 | -86.1 | >99
- CC(O)=NCC(=O)CN: CC(=O)NCC(=O)CN | -55.6 | -63.1 | >99
- CC(=O)NCC(O)C=N: CC(=O)NCC(=O)CN | -20.7 | -27.6 | >99
- CC(O)=NCC(O)=CN: CC(=O)NCC(=O)CN | -84.3 | -93.5 | >99
- CC(O)=NCC(O)C=N: CC(=O)NCC(=O)CN | -77.6 | -88.9 | >99
- COC(O)=CS(=O)(=O)NCC(C)C: COC(=O)CS(=O)(=O)NCC(C)C | -71.2 | -74.8 | >99